Bond strengths of O=S(=O)(Nc1c[nH]cc1F)c1ccccc1B(O)O, calculated (isolated molecules, 298.15 K, machine-learned potential, ±0.7 kcal/mol)

bond: radicals formed, bond dissociation enthalpy (kcal/mol)
- N-S: O=[S](=O)c1ccccc1B(O)O + [NH]c1c[nH]cc1F, 61.7
- C-N: [NH]S(=O)(=O)c1ccccc1B(O)O + Fc1[c]c[nH]c1, 114.6
- C-F: O=S(=O)(Nc1[c]c[nH]c1)c1ccccc1B(O)O + [F] (fluorine atom), 127.9
- C-S: O=[S](=O)Nc1c[nH]cc1F + OB(O)c1[c]cccc1, 85.3
- C-B: O=S(=O)(Nc1c[nH]cc1F)c1[c]cccc1 + O[B]O, 122.1
- B-O: O=S(=O)(Nc1c[nH]cc1F)c1ccccc1[B]O + [OH] (hydroxyl radical), 150.3
- N-H: O=S(=O)([N]c1c[nH]cc1F)c1ccccc1B(O)O + [H] (hydrogen atom), 87.2
- C-H: O=S(=O)(Nc1[c][nH]cc1F)c1ccccc1B(O)O + [H] (hydrogen atom), 122.0
- N-H: O=S(=O)(NC1=C[N]C=C1F)c1ccccc1B(O)O + [H] (hydrogen atom), 93.6
- C-H: O=S(=O)(Nc1c[nH][c]c1F)c1ccccc1B(O)O + [H] (hydrogen atom), 121.8
- C-H: O=S(=O)(Nc1c[nH]cc1F)c1[c]cccc1B(O)O + [H] (hydrogen atom), 114.4
- C-H: O=S(=O)(Nc1c[nH]cc1F)c1c[c]ccc1B(O)O + [H] (hydrogen atom), 113.0
- C-H: O=S(=O)(Nc1c[nH]cc1F)c1cc[c]cc1B(O)O + [H] (hydrogen atom), 112.7
- C-H: O=S(=O)(Nc1c[nH]cc1F)c1ccc[c]c1B(O)O + [H] (hydrogen atom), 113.0
- O-H: [O]B(O)c1ccccc1S(=O)(=O)Nc1c[nH]cc1F + [H] (hydrogen atom), 117.2